Geometry and vibrations of C=C[C@@H]1CC[C@@H]1F, C6H9F (computed, gas phase, Å, at the energy minimum)

16
C=C[C@@H]1CC[C@@H]1F
C -1.0092 -1.4261 -1.8835
C -0.7248 -0.4291 -1.0475
C 0.2930 -0.5221 0.0366
C -0.2555 -0.0547 1.4186
C 0.2980 1.3603 1.1270
C 1.2282 0.7031 0.1117
F 1.4606 1.3905 -1.0591
H -1.7670 -1.3213 -2.6457
H -0.4866 -2.3717 -1.8256
H -1.2622 0.5088 -1.1383
H 0.7852 -1.4926 0.0078
H 0.2663 -0.5380 2.2413
H -1.3278 -0.1507 1.5651
H -0.4396 1.9744 0.6145
H 0.7457 1.9275 1.9381
H 2.1957 0.4418 0.5391

Vibrational wavenumbers, cm⁻¹: 84, 136, 201, 304, 361, 420, 513, 658, 712, 761, 848, 913, 934, 934, 973, 1011, 1019, 1042, 1116, 1150, 1186, 1220, 1249, 1261, 1271, 1298, 1325, 1343, 1393, 1469, 1488, 1508, 1694, 3079, 3079, 3084, 3095, 3137, 3144, 3150, 3155, 3240
Zero-point energy: 3.717 eV
Entropy at 298.15 K (vibrations below 60 cm^-1 counted as 60): 344.3 J/(mol K)
Rotational constants (GHz): 3.866, 2.257, 1.641